Calculated heats of reaction (isolated molecules, 298.15 K, from a machine-learned potential, ±0.6 kcal/mol):

reaction: ΔH (kcal/mol)
NCC1CCCC(C2CC2)C1 + [H][H] = CCCC1CCCC(CN)C1: -34.8
NCC1CCCC(C2CC2)C1 + ClCl = NCC1CCC(Cl)C(C2CC2)C1 + Cl: -31.5
NCC1CCCC(C=O)C1 + C#N = N#CC(O)C1CCCC(CN)C1: -13.5
NCC1CCCC(C=O)C1 + C = C=O + CC1CCCC(CN)C1: 10.5
NCC1CCCC(CN)C1 + ClCl = NCC1CC(Cl)CC(CN)C1 + Cl: -32.4
NCC1CCCC(CN)C1 + C = CC1CCCC(CN)C1 + CN: 4.2
NCC1CCCC(Cc2ccccc2)C1 + ClCl = NCC1CCCC(Cc2ccc(Cl)cc2)C1 + Cl: -29.4
NCC1CCCC(Cc2ccccc2)C1 + O[N+](=O)[O-] = NCC1CCCC(Cc2ccc([N+](=O)[O-])cc2)C1 + O: -31.0
NCC1CCCC(N)C1 + C = CC1CCCC(N)C1 + CN: 4.2
NCC1CCCC(N)C1 + ClCl = NCC1CCCC(N)(Cl)C1 + Cl: -38.0
NCC1CCCC(O)C1 + ClCl = NCC1CCC(Cl)C(O)C1 + Cl: -33.6
NCC1CCCC(O)C1 = NCC1C=CCCC1 + O: 11.0